# Reaction enthalpies from bond strengths (computed, gas phase, 298.15 K, bond dissociation enthalpies in kcal/mol, ±0.5 kcal/mol)

O=C(OCC1CC1)c1ccccc1 + chlorine (ClCl) → hydrogen chloride (Cl) + O=C(OCC1(Cl)CC1)c1ccccc1: ΔH -29.4 kcal/mol
  broken: H-C in O=C(OCC1CC1)c1ccccc1 107.4, Cl-Cl in chlorine (ClCl) 57.8
  formed: H-Cl in hydrogen chloride (Cl) 103.0, C-Cl in O=C(OCC1(Cl)CC1)c1ccccc1 91.6

CN(C)CCF + water (O) → CN(C)CCO + hydrogen fluoride (F): ΔH -1.7 kcal/mol
  broken: C-F in CN(C)CCF 112.0, O-H in water (O) 118.6
  formed: C-O in CN(C)CCO 96.0, F-H in hydrogen fluoride (F) 136.3